Relaxed molecules: calculated positions (Å); atoms in no particular order

atom x y z
C1 -2.080 1.629 -0.760
H2 -0.471 2.381 1.440
C3 -1.224 0.969 -1.862
H4 -1.812 -0.170 0.430
C5 2.578 -1.990 -0.789
C6 1.937 -0.759 -0.731
N7 1.942 -3.152 -0.956
H8 -3.160 1.511 -0.812
C9 -0.116 -1.908 -1.029
H10 -1.840 2.688 -0.652
H11 -0.882 1.585 -2.690
C12 -1.307 0.787 0.277
C13 -0.940 1.408 1.612
H14 3.654 -2.047 -0.697
H15 -1.192 -1.942 -1.133
H16 -0.384 -0.448 2.665
H17 1.868 0.194 3.289
H18 -1.856 1.588 2.183
H19 2.514 0.144 -0.584
C20 1.230 0.873 2.742
H21 0.537 1.420 -0.665
C22 -0.182 0.604 -0.776
C23 -0.011 0.536 2.397
C24 0.552 -0.697 -0.850
H25 0.104 -4.036 -1.208
H26 -1.704 0.075 -2.256
H27 1.638 1.843 2.486
C28 0.612 -3.089 -1.073

Bonds of each atom but hydrogen, with their lengths:
C1: C3 1.544, H8 1.088, H10 1.091, C12 1.543
C3: C1 1.544, H11 1.087, C22 1.549, H26 1.089
C5: C6 1.389, N7 1.335, H14 1.081
C6: C5 1.389, H19 1.082, C24 1.391
N7: C5 1.335, C28 1.337
C9: H15 1.082, C24 1.395, C28 1.388
C12: C1 1.543, H4 1.093, C13 1.517, C22 1.552
C13: H2 1.094, C12 1.517, H18 1.094, C23 1.497
C20: H17 1.080, C23 1.331, H27 1.083
C22: C3 1.549, C12 1.552, H21 1.093, C24 1.496
C23: C13 1.497, H16 1.086, C20 1.331
C24: C6 1.391, C9 1.395, C22 1.496
C28: N7 1.337, C9 1.388, H25 1.083

Double bond: C20=C23
Aromatic bonds: C5:C6, C5:N7, C6:C24, N7:C28, C9:C24, C9:C28

SMILES: C=CC[C@H]1CC[C@@H]1c1ccncc1

Atoms in the order of the SMILES: C20, C23, C13, C12, C1, C3, C22, C24, C9, C28, N7, C5, C6


atom x y z
H1 0.752 1.766 1.246
N2 -0.202 0.154 0.312
N3 -3.697 0.393 -0.289
H4 -2.031 0.392 -2.129
H5 -2.614 -1.419 0.031
H6 4.963 -1.226 0.354
C7 4.565 -0.389 -0.214
H8 -4.505 -0.175 -0.497
C9 -2.479 -0.391 -0.328
C10 2.155 0.300 0.691
H11 -2.378 -1.193 -2.197
H12 4.519 -0.680 -1.262
C13 -1.495 0.250 0.657
O14 -1.881 0.764 1.698
H15 0.016 -0.233 -0.591
H16 0.674 0.294 2.190
H17 -3.805 0.773 0.645
C18 0.834 0.678 1.183
N19 -1.893 -0.493 -1.654
C20 3.242 -0.014 0.274
H21 5.257 0.447 -0.125

Bonds of each atom but hydrogen, with their lengths:
N2: C13 1.342, H15 1.006, C18 1.451
N3: H8 1.009, C9 1.449, H17 1.014
C7: H6 1.087, H12 1.089, C20 1.459, H21 1.089
C9: N3 1.449, H5 1.097, C13 1.533, N19 1.453
C10: C18 1.459, C20 1.206
C13: N2 1.342, C9 1.533, O14 1.223
O14: C13 1.223
C18: H1 1.093, N2 1.451, C10 1.459, H16 1.090
N19: H4 1.014, C9 1.453, H11 1.010
C20: C7 1.459, C10 1.206

Double bond: C13=O14
Triple bond: C10#C20

SMILES: CC#CCNC(=O)C(N)N

Atoms in the order of the SMILES: C7, C20, C10, C18, N2, C13, O14, C9, N3, N19